# Geometry and vibrations (calculated, gas phase, Å, at the energy minimum)

## N#Cc1ccc(/C(C[C@H]2CO2)=N/O)cc1, C11H10N2O2

Frequencies (harmonic, cm-1): 46, 60, 68, 71, 120, 146, 184, 204, 278, 301, 311, 383, 395, 409, 439, 454, 490, 550, 551, 565, 627, 661, 742, 759, 794, 824, 857, 865, 873, 938, 959, 979, 988, 1002, 1041, 1076, 1104, 1128, 1137, 1163, 1178, 1202, 1225, 1241, 1286, 1305, 1310, 1335, 1345, 1417, 1436, 1452, 1476, 1534, 1551, 1600, 1657, 1676, 2279, 3068, 3114, 3122, 3160, 3197, 3204, 3211, 3212, 3219, 3842
Zero-point energy: 5.232 eV
Entropy at 298.15 K (vibrations below 60 cm^-1 counted as 60): 486.8 J/(mol K)
Rotational constants (GHz): 1.170, 0.321, 0.259

25
C11H10N2O2
N 2.599 4.483 2.780
C 2.039 3.696 2.141
C 1.347 2.723 1.346
C 0.580 3.136 0.252
C -0.079 2.195 -0.519
C 0.017 0.833 -0.214
C -0.694 -0.169 -1.036
C -0.195 -1.585 -1.144
C -0.937 -2.522 -0.228
C -0.297 -3.728 0.288
O -0.469 -2.577 1.124
N -1.749 0.248 -1.637
O -2.346 -0.772 -2.390
C 0.784 0.429 0.881
C 1.444 1.369 1.661
H 0.513 4.187 0.013
H -0.671 2.503 -1.368
H 0.867 -1.625 -0.908
H -0.335 -1.916 -2.173
H -2.016 -2.509 -0.318
H -0.902 -4.582 0.563
H 0.728 -3.938 0.011
H -3.097 -0.319 -2.780
H 0.840 -0.618 1.145
H 2.031 1.058 2.512

## N#Cc1ccc(/C(C[C@H]2CO2)=N\O)cc1, C11H10N2O2

Frequencies (harmonic, cm-1): 43, 53, 61, 83, 126, 141, 179, 218, 249, 302, 309, 347, 402, 407, 430, 453, 457, 546, 553, 620, 627, 653, 730, 750, 786, 807, 855, 867, 875, 929, 957, 987, 1007, 1009, 1042, 1085, 1103, 1132, 1138, 1163, 1178, 1204, 1229, 1242, 1287, 1298, 1313, 1338, 1349, 1392, 1441, 1450, 1469, 1534, 1549, 1602, 1658, 1682, 2281, 3061, 3115, 3116, 3148, 3196, 3206, 3211, 3212, 3234, 3839
Zero-point energy: 5.227 eV
Entropy at 298.15 K (vibrations below 60 cm^-1 counted as 60): 487.7 J/(mol K)
Rotational constants (GHz): 1.019, 0.348, 0.271

25
C11H10N2O2
N 1.219 2.974 4.742
C 1.097 2.418 3.733
C 0.951 1.724 2.486
C -0.276 1.156 2.143
C -0.406 0.470 0.945
C 0.676 0.367 0.065
C 0.516 -0.399 -1.192
C -0.293 -1.678 -1.197
C -1.698 -1.480 -1.701
C -2.785 -2.356 -1.274
O -2.670 -1.027 -0.753
N 0.986 -0.087 -2.344
O 1.673 1.130 -2.356
C 1.902 0.941 0.418
C 2.043 1.608 1.624
H -1.116 1.249 2.815
H -1.355 0.021 0.686
H -0.325 -2.108 -0.196
H 0.206 -2.386 -1.859
H -1.774 -0.997 -2.669
H -2.575 -3.142 -0.559
H -3.633 -2.517 -1.926
H 1.902 1.219 -3.283
H 2.744 0.859 -0.250
H 2.992 2.042 1.902

## C1=C[C@H](c2ccco2)[C@H](Cc2ccccc2)CC1, C17H18O

Frequencies (harmonic, cm-1): 29, 38, 58, 64, 84, 94, 158, 200, 231, 241, 292, 329, 360, 412, 416, 447, 470, 526, 552, 609, 612, 629, 646, 709, 712, 738, 747, 766, 783, 824, 825, 842, 859, 878, 897, 907, 913, 929, 945, 975, 987, 992, 1002, 1004, 1019, 1028, 1050, 1055, 1075, 1080, 1106, 1113, 1118, 1163, 1166, 1172, 1185, 1198, 1207, 1235, 1246, 1256, 1273, 1291, 1327, 1329, 1339, 1352, 1363, 1378, 1383, 1407, 1423, 1433, 1483, 1485, 1491, 1500, 1532, 1545, 1630, 1632, 1654, 1704, 3004, 3016, 3026, 3029, 3033, 3064, 3080, 3087, 3151, 3164, 3169, 3173, 3184, 3193, 3206, 3257, 3268, 3291
Zero-point energy: 8.341 eV
Entropy at 298.15 K (vibrations below 60 cm^-1 counted as 60): 519.0 J/(mol K)
Rotational constants (GHz): 0.699, 0.264, 0.221

36
C17H18O
C 1.016 -2.314 2.183
C 0.294 -2.809 1.177
C -0.317 -1.962 0.092
C 0.376 -2.213 -1.208
C 1.661 -2.492 -1.548
C 1.697 -2.564 -2.979
C 0.431 -2.331 -3.397
O -0.391 -2.117 -2.334
C -0.329 -0.472 0.497
C -0.766 0.434 -0.659
C -1.029 1.845 -0.212
C -0.110 2.866 -0.451
C -0.344 4.161 0.001
C -1.508 4.454 0.702
C -2.436 3.446 0.943
C -2.196 2.155 0.489
C 1.028 -0.077 1.064
C 1.327 -0.855 2.339
H 1.399 -2.992 2.937
H 0.126 -3.877 1.111
H -1.355 -2.277 -0.051
H 2.475 -2.636 -0.861
H 2.546 -2.768 -3.606
H -0.033 -2.289 -4.365
H -1.070 -0.377 1.299
H -1.670 0.020 -1.112
H 0.005 0.428 -1.433
H 0.798 2.643 -0.998
H 0.380 4.939 -0.196
H -1.693 5.459 1.054
H -3.348 3.667 1.480
H -2.925 1.376 0.675
H 1.796 -0.286 0.312
H 1.055 0.995 1.262
H 2.373 -0.732 2.627
H 0.737 -0.448 3.167